## Bonds broken and formed (calculated, isolated molecules, 298.15 K, bond dissociation enthalpies in kcal/mol, ±0.5 kcal/mol)

NCC(O)C(=O)OCC1CC1 + Br → NCC(O)C(=O)OCBr + C1CC1: ΔH 10.8 kcal/mol
  broken: C-C in NCC(O)C(=O)OCC1CC1 99.2, Br-H in Br 87.2
  formed: C-Br in NCC(O)C(=O)OCBr 66.9, C-H in C1CC1 108.7